Distorted molecules, calculated positions (Å) and forces (kcal/mol/Å, ±0.2). Atoms in the order of the SMILES, hydrogens last

N#Cc1ccc(/C=N\CCF)cc1:

Energy above the relaxed shape: 52.3 kcal/mol

atom x y z Fx Fy Fz
N1 -3.388 -1.668 -3.775 78.7 60.5 107.8
C2 -2.727 -1.143 -2.877 -122.1 -94.6 -165.0
C3 -2.001 -0.520 -1.926 64.5 47.3 70.3
C4 -0.578 -0.509 -1.966 -10.5 1.0 -3.8
C5 0.109 0.162 -0.939 46.8 -55.6 -38.3
C6 -0.579 0.695 0.125 83.0 77.8 42.7
C7 0.231 1.547 1.197 20.5 -146.0 8.8
N8 1.062 0.913 2.000 -65.2 189.2 -15.4
C9 1.566 -0.283 1.929 14.9 -149.7 -84.1
C10 2.998 -0.369 1.470 10.6 -72.9 -13.6
F11 3.185 -0.006 0.130 -11.4 -9.5 10.5
C12 -1.909 0.804 0.178 -41.4 -46.7 -76.3
C13 -2.616 0.174 -0.873 -52.0 0.1 7.4
H14 -0.100 -1.008 -2.833 -1.5 10.9 20.7
H15 1.249 0.036 -0.950 -44.2 17.5 3.4
H16 -0.136 2.478 1.468 -8.0 40.1 8.0
H17 1.472 -0.774 2.862 5.3 -12.7 25.3
H18 1.074 -1.021 1.155 4.0 23.1 26.4
H19 3.462 -1.432 1.673 -30.7 38.5 -19.5
H20 3.617 0.228 1.995 42.4 55.7 41.4
H21 -2.449 1.340 0.866 -20.9 25.4 39.9
H22 -3.753 0.206 -0.894 37.1 0.4 3.5

C/C(=C/Br)OC(F)(F)F:

Energy above the relaxed shape: 71.7 kcal/mol

atom x y z Fx Fy Fz
C1 -0.440 1.107 -1.021 -1.0 -40.9 68.3
C2 0.101 0.417 0.497 118.2 248.6 -184.3
C3 1.294 1.104 0.776 -93.0 -134.8 44.1
Br4 2.023 0.429 2.332 34.0 -7.4 34.2
O5 -0.205 -0.646 0.974 -97.7 -181.3 31.0
C6 -0.644 -1.791 0.053 68.3 101.0 -8.9
F7 0.433 -1.895 -0.785 -37.0 -22.3 24.0
F8 -1.704 -1.569 -0.739 22.5 -12.1 41.8
F9 -0.742 -2.668 0.957 -20.5 -50.8 -11.7
H10 0.120 2.045 -1.176 -11.3 -12.7 6.3
H11 -0.260 0.397 -1.841 -4.5 7.1 9.1
H12 -1.498 1.226 -0.772 1.3 9.7 -20.7
H13 1.596 2.022 0.603 20.8 95.8 -33.3

CC[C@@H]1NC(=O)[C@H]1C#N:

Energy above the relaxed shape: 56.9 kcal/mol

atom x y z Fx Fy Fz
C1 -0.603 2.059 -0.441 1.6 0.0 0.5
C2 -1.177 0.655 -0.324 -0.9 -0.5 -1.0
C3 -0.099 -0.395 -0.462 -16.0 53.4 -39.8
N4 -0.515 -1.778 -0.213 -112.6 52.2 -144.7
C5 0.302 -1.831 0.676 144.1 -310.7 285.3
O6 0.603 -2.982 1.481 -33.5 141.6 -95.5
C7 0.864 -0.553 0.753 14.5 75.7 -12.6
C8 2.278 -0.374 0.494 2.7 -5.7 -1.2
N9 3.400 -0.224 0.256 -2.9 1.4 0.5
H10 -0.123 2.206 -1.408 -0.2 -0.1 -0.1
H11 0.146 2.243 0.331 -0.5 0.0 -0.3
H12 -1.382 2.810 -0.335 -0.3 -0.2 0.1
H13 -1.676 0.519 0.638 -0.1 0.0 0.3
H14 -1.930 0.491 -1.098 -0.2 -0.1 -0.2
H15 0.445 -0.283 -1.401 -0.2 -1.1 -0.2
H16 -1.139 -2.396 -0.704 5.5 -4.2 9.1
H17 0.556 0.023 1.624 -1.2 -1.7 -0.4

N#CC(O)(C#N)CCc1ccccc1:

Energy above the relaxed shape: 127.6 kcal/mol

atom x y z Fx Fy Fz
N1 -2.144 -2.654 -0.283 -414.0 -50.1 -110.1
C2 -1.143 -2.547 -0.004 449.8 70.2 108.5
C3 0.352 -2.090 0.191 -31.0 -95.2 42.6
O4 0.466 -1.393 1.417 -35.8 78.6 -68.3
C5 1.126 -3.405 0.404 -47.6 79.8 -9.4
N6 1.709 -4.364 0.559 33.0 -53.6 7.4
C7 0.848 -1.502 -1.075 57.3 223.8 183.9
C8 0.104 -0.262 -1.524 81.3 27.7 -68.2
C9 -0.082 0.836 -0.592 -47.0 50.5 105.0
C10 -1.336 1.004 0.114 -52.8 -124.8 -111.2
C11 -1.630 1.935 0.985 35.9 124.8 73.9
C12 -0.492 2.859 1.309 -56.0 -22.1 -0.4
C13 0.774 2.723 0.684 -51.5 170.8 169.5
C14 0.884 1.772 -0.082 93.5 -237.6 -277.4
H15 0.050 -0.459 1.059 32.6 -60.0 46.0
H16 1.927 -0.982 -0.704 -53.2 -44.1 -24.9
H17 0.992 -2.139 -1.722 31.6 -145.9 -154.2
H18 0.704 0.191 -2.473 -28.1 -26.5 46.0
H19 -0.796 -0.552 -1.896 -65.1 -14.8 -25.4
H20 -2.334 0.327 -0.189 69.0 31.6 11.7
H21 -2.695 2.121 1.346 43.7 -6.9 -5.8
H22 -0.710 3.656 1.999 4.4 4.3 2.2
H23 1.610 3.387 0.919 -12.1 -2.3 -1.1
H24 1.835 1.583 -0.864 -37.8 21.7 59.8

CN(C)[C@@H]1O[C@H]1CF:

Energy above the relaxed shape: 5.3 kcal/mol

atom x y z Fx Fy Fz
C1 0.423 1.906 1.299 37.7 -12.9 -19.2
N2 0.779 0.711 0.472 15.8 10.6 25.1
C3 1.341 -0.367 1.315 -3.1 -2.0 -15.0
C4 -0.279 0.373 -0.358 -8.1 -42.3 -1.0
O5 -1.424 -0.351 0.200 6.0 -9.5 -14.3
C6 -0.599 -1.015 -0.809 3.9 57.3 29.3
C7 -1.245 -1.248 -2.097 -42.3 10.1 -22.1
F8 -0.312 -1.592 -3.040 11.2 1.1 -7.6
H9 0.056 2.677 0.612 -0.8 -2.3 9.4
H10 1.355 2.261 1.804 -18.8 -4.3 -9.8
H11 -0.296 1.615 2.037 -15.0 3.6 11.7
H12 1.733 -1.178 0.666 -1.3 14.7 9.4
H13 0.582 -0.826 1.970 4.4 6.0 0.2
H14 2.161 0.063 1.912 -8.9 -6.7 -6.1
H15 -0.581 1.171 -0.992 -5.8 12.6 -10.1
H16 -0.001 -1.807 -0.458 12.5 -20.0 12.3
H17 -1.805 -0.325 -2.440 13.4 -24.4 7.8
H18 -1.935 -2.101 -2.026 -0.8 8.3 0.1

N[C@@H](C(=O)NCc1ccc([N+](=O)[O-])cc1)C(F)F:

Energy above the relaxed shape: 68.4 kcal/mol

atom x y z Fx Fy Fz
N1 -0.552 -2.942 1.659 0.2 0.5 -0.8
C2 -0.305 -3.236 0.258 0.1 0.2 0.5
C3 -0.619 -2.051 -0.653 0.4 0.1 -0.6
O4 -0.216 -2.025 -1.807 -0.4 0.0 0.4
N5 -1.373 -1.093 -0.087 -0.5 -0.1 0.2
C6 -1.748 0.110 -0.802 2.8 -3.4 -1.5
C7 -0.824 1.267 -0.512 -14.6 -33.4 -10.3
C8 0.542 1.152 -0.788 0.6 -2.2 -1.0
C9 1.404 2.203 -0.519 32.9 -9.6 -9.1
C10 0.882 3.368 0.025 160.8 -52.1 -47.2
N11 1.790 4.485 0.316 -13.4 12.2 7.3
O12 2.975 4.332 0.058 -4.9 -4.2 -0.9
O13 1.307 5.497 0.801 0.0 -3.1 -1.4
C14 -0.358 3.239 0.179 -106.4 319.3 142.7
C15 -1.316 2.450 0.033 -94.7 -157.0 -45.8
C16 1.116 -3.690 -0.025 0.0 0.3 1.2
F17 1.982 -2.760 0.468 -0.2 -0.3 -0.2
F18 1.358 -4.846 0.647 0.0 0.0 -0.1
H19 -0.646 -3.799 2.184 -0.2 -0.7 0.3
H20 0.242 -2.446 2.048 0.0 0.0 0.0
H21 -0.966 -4.045 -0.056 -0.1 -0.2 -0.1
H22 -1.594 -1.217 0.889 0.1 -0.2 -0.3
H23 -2.770 0.374 -0.537 -0.6 0.1 0.2
H24 -1.717 -0.133 -1.863 -0.4 -0.3 -0.2
H25 0.922 0.237 -1.221 -0.3 0.4 0.2
H26 2.461 2.137 -0.724 1.5 -4.3 -2.0
H27 -0.826 4.439 0.730 31.6 -72.3 -33.8
H28 -2.371 2.543 0.249 5.5 10.2 2.9
H29 1.326 -3.834 -1.078 0.2 -0.1 -0.7

CC(=O)C[C@@H](Cc1ccc(F)cc1)N=O:

Energy above the relaxed shape: 34.8 kcal/mol

atom x y z Fx Fy Fz
C1 -1.967 -0.846 -3.039 -56.5 -123.2 -41.6
C2 -2.195 -1.243 -1.612 14.1 -18.8 17.2
O3 -3.202 -1.771 -1.170 13.5 13.2 -11.9
C4 -0.950 -1.066 -0.725 -34.2 46.7 33.3
C5 -1.353 -0.666 0.731 2.2 -4.9 -31.0
C6 -0.259 -0.702 1.756 27.0 15.5 -15.0
C7 0.935 0.167 1.396 -65.2 18.9 18.9
C8 0.862 1.558 1.496 -59.4 34.7 30.7
C9 1.839 2.408 1.063 19.8 -75.0 -0.9
C10 2.997 1.776 0.579 34.5 124.7 -3.5
F11 4.092 2.633 0.252 -39.8 -29.4 8.6
C12 3.151 0.496 0.443 -29.4 -102.4 -9.3
C13 2.010 -0.321 0.827 103.6 -84.4 -38.9
N14 -2.062 0.702 0.819 21.5 -49.7 53.9
O15 -2.270 1.167 -0.229 -15.8 33.6 -62.1
H16 -2.908 -1.245 -3.677 48.3 25.2 32.6
H17 -1.886 0.150 -3.134 11.1 81.5 -9.3
H18 -1.075 -1.390 -3.463 -16.8 17.3 14.0
H19 -0.394 -1.966 -0.654 12.3 -21.1 -4.3
H20 -0.336 -0.252 -1.085 8.4 -1.4 -11.2
H21 -2.052 -1.406 1.048 -25.3 -5.4 7.6
H22 0.085 -1.715 1.861 1.2 -11.0 4.2
H23 -0.701 -0.376 2.665 -4.7 5.2 23.7
H24 -0.072 2.003 1.988 32.8 -13.9 -18.7
H25 1.795 3.403 1.238 -1.9 66.3 5.0
H26 4.000 0.038 -0.037 3.6 2.4 4.9
H27 2.128 -1.485 0.711 -5.2 55.3 2.8

O=C[C@@H](c1ccccc1)[C@H]1CO1:

Energy above the relaxed shape: 113.8 kcal/mol

atom x y z Fx Fy Fz
O1 0.566 -1.850 -2.729 -86.6 57.9 40.6
C2 -0.326 -1.105 -2.140 196.6 -50.3 -49.5
C3 0.221 0.078 -1.358 21.3 35.3 -100.4
C4 -0.450 0.144 -0.145 -46.6 -61.2 140.5
C5 -0.350 -1.150 0.720 -103.3 210.2 49.3
C6 -0.926 -1.087 1.983 -12.8 26.6 -27.2
C7 -1.682 0.132 2.288 17.6 -233.9 207.4
C8 -1.889 1.056 1.518 -23.8 199.0 -106.0
C9 -1.234 1.212 0.348 69.8 -72.5 -91.0
C10 1.821 0.205 -1.344 -96.8 -128.3 -136.0
C11 2.280 0.791 -0.246 140.0 67.5 117.5
O12 2.445 -0.830 -0.474 -22.5 90.1 4.1
H13 -1.285 -1.433 -2.149 -74.1 -10.5 2.6
H14 -0.120 0.989 -1.936 9.8 -13.5 3.1
H15 0.124 -1.908 0.429 89.8 -134.7 -59.1
H16 -0.868 -1.944 2.660 -2.2 12.6 -2.6
H17 -2.196 0.158 3.309 21.6 -3.0 -32.3
H18 -2.254 1.980 1.851 -34.3 20.1 17.3
H19 -1.240 2.011 -0.348 -12.5 27.5 0.1
H20 2.176 0.073 -2.453 -4.9 24.7 54.7
H21 3.404 1.323 -0.362 -73.2 -34.8 15.5
H22 1.656 1.189 0.670 26.9 -28.6 -48.7